Reaction enthalpies from bond strengths (computed, gas phase, 298.15 K, bond dissociation enthalpies in kJ/mol, from a machine-learned potential, ±2 kJ/mol)

COC(=O)N1CCC(C(N)=O)CC1=O + [H][H] → CO + NC(=O)C1CCN(C=O)C(=O)C1: ΔH -7.7 kJ/mol
  broken: O-C in COC(=O)N1CCC(C(N)=O)CC1=O 402.1, H-H in [H][H] 435.4
  formed: O-H in CO 438.1, C-H in NC(=O)C1CCN(C=O)C(=O)C1 407.1